## Computed conformers (isolated molecules, atoms numbered as in the SMILES, hydrogens last, from a machine-learned potential, ±0.4 kJ/mol)

### CC(C)[C@@H]1CC[C@H](C(C)(C)C)C1

conformer: shape | relative energy (kJ/mol)
1: C1-C2-C4-C5 177°; C6-C7-C8-C9 175° | 0.0
2: C1-C2-C4-C5 64°; C6-C7-C8-C9 178° | 5.5
3: C1-C2-C4-C5 -61°; C6-C7-C8-C9 175° | 5.6

### CC(C)[C@@H]1CC[C@H](C(C)C)C1

1: C1-C2-C4-C5 -60°; C6-C7-C8-C9 -177° | 0.0
2: C1-C2-C4-C5 177°; C6-C7-C8-C9 -64° | 5.7
3: C1-C2-C4-C5 178°; C6-C7-C8-C9 170° | 5.8
4: C1-C2-C4-C5 -176°; C6-C7-C8-C9 178° | 9.4
5: C1-C2-C4-C5 -64°; C6-C7-C8-C9 -65° | 11.1